## Electron affinities of radicals (computed, isolated molecules, 298.15 K, machine-learned potential, ±0.02 eV)

radical: anion | electron affinity (eV)
- CS(=O)(=O)COC(=O)[C](O)O: CS(=O)(=O)COC(=O)[C-](O)O | 1.756
- CS(=O)(=O)[CH]OC(=O)C(O)O: CS(=O)(=O)[CH-]OC(=O)C(O)O | 2.684
- [CH2]S(=O)(=O)COC(=O)C(O)O: [CH2-]S(=O)(=O)COC(=O)C(O)O | 3.012
- CS(=O)(=O)COC(=O)C([O])O: CS(=O)(=O)COC(=O)C([O-])O | 3.580